Effects of one substituent, calculated (gas phase, 298.15 K, ±2 kJ/mol):

**Bond dissociation enthalpy**

substituent	molecule	product	bond dissociation enthalpy (kJ/mol)
methylsulfonyl	CS(=O)(=O)CC(N)CF	CS(=O)(=O)CC(N)[CH]F + [H]	418
methylthio	CSCC(N)CF	CSCC(N)[CH]F + [H]	419
aminomethyl	NCCC(N)CF	NCCC(N)[CH]F + [H]	419
tert-butyl	CC(C)(C)CC(N)CF	CC(C)(C)CC(N)[CH]F + [H]	419
formyl	NC(CF)CC=O	NC([CH]F)CC=O + [H]	420
isopropyl	CC(C)CC(N)CF	CC(C)CC(N)[CH]F + [H]	420
hydroxy	NC(CO)CF	NC([CH]F)CO + [H]	421
nitro	NC(CF)C[N+](=O)[O-]	NC([CH]F)C[N+](=O)[O-] + [H]	421
dimethylamino	CN(C)CC(N)CF	CN(C)CC(N)[CH]F + [H]	421
H	CC(N)CF	CC(N)[CH]F + [H]	421
methoxycarbonyl	COC(=O)CC(N)CF	COC(=O)CC(N)[CH]F + [H]	421
cyano	N#CCC(N)CF	N#CCC(N)[CH]F + [H]	421

**Deprotonation enthalpy**

substituent	molecule	product	deprotonation enthalpy (kJ/mol)
cyano	CC(=O)OCOC(=O)C(N)C#N	CC(=O)OCOC(=O)C([NH-])C#N	1518
carbamoyl	CC(=O)OCOC(=O)C(N)C(N)=O	CC(=O)OCOC(=O)C([NH-])C(N)=O	1545
acetamido	CC(=O)NC(N)C(=O)OCOC(C)=O	CC(=O)NC([NH-])C(=O)OCOC(C)=O	1546
acetyl	CC(=O)OCOC(=O)C(N)C(C)=O	CC(=O)OCOC(=O)C([NH-])C(C)=O	1565
aminomethyl	CC(=O)OCOC(=O)C(N)CN	CC(=O)OCOC(=O)C([NH-])CN	1570
tert-butyl	CC(=O)OCOC(=O)C(N)C(C)(C)C	CC(=O)OCOC(=O)C([NH-])C(C)(C)C	1575
ethynyl	C#CC(N)C(=O)OCOC(C)=O	C#CC([NH-])C(=O)OCOC(C)=O	1577
vinyl	C=CC(N)C(=O)OCOC(C)=O	C=CC([NH-])C(=O)OCOC(C)=O	1578
dimethylamino	CC(=O)OCOC(=O)C(N)N(C)C	CC(=O)OCOC(=O)C([NH-])N(C)C	1584
isopropyl	CC(=O)OCOC(=O)C(N)C(C)C	CC(=O)OCOC(=O)C([NH-])C(C)C	1595
methyl	CC(=O)OCOC(=O)C(C)N	CC(=O)OCOC(=O)C(C)[NH-]	1601
cyclopropyl	CC(=O)OCOC(=O)C(N)C1CC1	CC(=O)OCOC(=O)C([NH-])C1CC1	1606